Calculated conformers of CN(/C(=C/[N+](=O)[O-])[C@H]1COCN1CO)[C@@H](/C=N/O)S(C)(=O)=O (gas phase, atoms numbered as in the SMILES, hydrogens last, machine-learned potential, ±0.4 kJ/mol):

conformer,shape,relative energy (kJ/mol)
1,C1-N2-C3-C4 7°; C3-C4-N5-O6 -22°; N2-C3-C8-C9 -89°; C11-N12-C13-O14 72°; N12-C13-O14-H34 70°; hydrogen bond O14-H···O21 1.96 Å,0.00
2,C1-N2-C3-C4 -19°; C3-C4-N5-O6 -34°; N2-C3-C8-C9 -6°; C11-N12-C13-O14 58°; N12-C13-O14-H34 -43°; hydrogen bond O14-H···O10 2.14 Å,26.32